**Calculated geometry (gas phase, Å, at the energy minimum)**

**CC(F)(F)[C@@H](c1ncncc1[Si](C)(C)C)[C@H](O)n1ncnn1, C12H18F2N6OSi**

Rotational constants (GHz): 0.291, 0.268, 0.224

40
CC(F)(F)[C@@H](c1ncncc1[Si](C)(C)C)[C@H](O)n1ncnn1 C12H18F2N6OSi
H 1.2923 -3.3695 -0.8067
H -2.0384 3.5222 -2.1351
C 0.8966 -2.5278 -0.2349
H 4.0380 -2.1125 -0.8024
C 0.5312 2.3455 2.2204
N 1.7901 1.9343 2.2816
F -0.1592 1.8559 -2.1801
H 4.2851 -0.4109 -0.4292
H 2.2477 0.3449 -2.6970
H -3.1510 -0.1359 -0.5507
C -1.3659 1.6098 -1.5840
H -3.0048 2.7612 -0.8473
H -0.7722 -0.3142 -1.0394
C -1.1124 0.5631 -0.4890
C -0.0298 0.9899 0.4729
H 2.2424 -1.3913 -3.0201
N -0.3924 1.9311 1.3550
H 3.1525 0.6491 1.4615
H -1.1326 -2.8708 3.2433
F -2.1295 0.9898 -2.5371
C -2.0023 2.9213 -1.2297
C -2.4255 0.1587 0.2050
C -1.5925 -2.4268 2.3800
N -1.4733 -1.1425 2.0717
C 1.7491 -0.5948 -2.4591
N -2.1987 -1.0792 0.9674
H 0.9836 -2.7737 0.8239
H 0.7239 -0.5217 -2.8182
H 3.7973 -1.5383 0.8428
C 1.2591 0.4390 0.4495
N -2.7338 -2.2312 0.6046
H -2.2438 1.6129 1.4263
O -2.9809 1.1286 1.0103
C 2.1263 0.9884 1.3989
H -1.4105 3.4290 -0.4738
Si 1.8698 -0.9880 -0.6415
H 0.2197 3.0922 2.9383
C 3.6618 -1.2783 -0.2076
H -0.1654 -2.4504 -0.4708
N -2.3516 -3.1092 1.5001

**O=C(O)Sc1ccncn1, C5H4N2O2S**

Rotational constants (GHz): 3.186, 0.742, 0.602

14
O=C(O)Sc1ccncn1 C5H4N2O2S
C 1.4054 -0.4958 -0.8319
H -0.0772 -0.9908 2.5712
C 0.1852 0.0844 -0.4782
C 2.0317 -1.2574 0.1334
O -2.4603 1.3358 0.3240
O -2.8718 2.3414 -1.6258
S -0.6490 1.0604 -1.6749
N -0.3321 -0.0997 0.7361
H 1.8326 -0.3551 -1.8133
H 2.9785 -1.7384 -0.0716
C 0.3632 -0.8565 1.5930
N 1.5216 -1.4488 1.3599
C -2.1929 1.6647 -0.9162
H -1.7350 0.7558 0.6944

**C=C(C)C(=C)/C=C/S(C)(=O)=O, C8H12O2S**

Rotational constants (GHz): 1.800, 0.494, 0.460

23
C=C(C)C(=C)/C=C/S(C)(=O)=O C8H12O2S
H -2.7766 -0.3828 -1.7995
H -1.6998 -0.0852 3.2705
C -1.2948 -0.7351 1.3075
O 1.7926 0.4302 -2.8667
C -1.8067 0.1043 2.2110
H -3.5509 -0.8132 -0.1703
H 2.8243 2.3725 -0.1414
C -0.2972 -0.1207 -0.9506
H -2.3391 0.9947 1.9077
C 2.5795 2.2486 -1.1927
C -0.5573 -1.9880 1.6875
H 1.7137 2.8404 -1.4740
H -0.4192 -0.0918 -2.0276
C 0.9007 0.1892 -0.4439
H 3.4374 2.5028 -1.8116
O 3.3705 -0.2135 -1.0532
H 0.4278 -2.0291 1.2230
C -2.6670 -0.5629 -0.7386
H -0.4383 -2.0565 2.7666
S 2.2424 0.5445 -1.5101
C -1.4654 -0.4769 -0.1470
H -1.1066 -2.8638 1.3399
H 1.1302 0.1924 0.6135

**F[C@@H]([SiH3])CC(F)(F)F, C3H6F4Si**

Rotational constants (GHz): 3.213, 0.883, 0.809

14
F[C@@H]([SiH3])CC(F)(F)F C3H6F4Si
F -0.7138 -0.3340 2.4694
H 1.5437 0.2204 0.1767
C -0.5386 0.3454 -0.3543
H 0.8122 0.0292 -2.7227
H -1.4997 0.1192 0.1132
H -0.6319 -1.7922 -2.0700
C 0.5885 -0.1801 0.5132
H 0.6297 -1.2673 0.4405
F -0.4459 1.7431 -0.4324
F 1.4300 -0.4198 2.6856
C 0.4401 0.1420 1.9791
F 0.4668 1.4501 2.2275
Si -0.4887 -0.3242 -2.1274
H -1.5925 0.2682 -2.8982

**O=C(/C=C(\O)c1ccccc1)CCCO, C12H14O3**

Rotational constants (GHz): 1.781, 0.236, 0.222

29
O=C(/C=C(\O)c1ccccc1)CCCO C12H14O3
C -0.3796 -2.3569 -1.3098
H -0.8197 -2.7275 -0.3804
H -0.4502 1.3496 -1.5485
C 1.0022 1.7392 1.2565
H -2.8772 -3.6807 -1.5553
O -3.1741 -1.7200 -1.8837
H -0.7766 -3.9129 -2.7366
C 0.2869 -0.2744 -0.0593
C 0.7314 3.0881 1.4954
H 1.0524 4.7665 2.7857
H -3.1052 -3.2731 -3.2556
H 3.0318 1.1390 3.9075
H -0.8822 -2.2886 -3.3928
C 0.3993 1.0797 0.0852
H 0.6316 -0.9301 0.7229
H 2.5214 3.5212 4.3399
C -1.1217 -2.9005 -2.5217
O -0.7847 -0.1419 -2.1427
C -0.3296 -0.8484 -1.2258
C 1.8373 1.0434 2.1344
H 0.6600 -2.6958 -1.3084
H 2.0810 0.0080 1.9457
C 2.0973 3.0247 3.4790
C -2.6281 -2.9493 -2.3257
H 0.0937 3.6257 0.8101
C 1.2735 3.7244 2.6047
O -0.0568 1.9176 -0.8358
H -2.6952 -1.0108 -2.3237
C 2.3809 1.6835 3.2387

**COC(C=O)(CC(N)=O)OC, C6H11NO4**

Rotational constants (GHz): 1.563, 0.962, 0.704

22
COC(C=O)(CC(N)=O)OC C6H11NO4
H 2.5302 -1.2918 -0.3479
N -2.8758 0.4685 0.7306
H 1.5778 -2.3202 -1.4475
H -3.0102 -0.3645 0.1874
H 0.8513 1.9625 1.2409
C 1.9963 -1.3235 -1.2970
H 0.0064 -2.3360 0.5860
H -3.4667 0.6545 1.5199
O -1.5174 2.1847 1.2868
O 0.8108 -0.0962 0.9600
H 2.1424 1.3044 0.1929
O 0.9885 -0.3202 -1.3556
H 2.6825 -1.1060 -2.1089
C -0.8679 0.8353 -0.5849
O -1.6100 -1.9268 -0.5485
H -0.3032 1.7139 -0.8845
C -0.5531 -1.6313 -0.0490
C 1.5339 1.1305 1.0802
H 2.1786 1.0096 1.9445
C -1.7685 1.2322 0.5708
C 0.1260 -0.2684 -0.2410
H -1.4519 0.4888 -1.4352